Isomers (computed, gas phase, 298.15 K, from a machine-learned potential, ±1.1 kJ/mol)

C15H22N2O2S

| isomer | relative enthalpy (kJ/mol) |
| --- | --- |
| O/N=C(\CCCc1ccccc1)[C@H]1COCC[C@@H](S)N1 | 0 |
| O/N=C(\CCCc1ccccc1)[C@H]1COCC[C@H](S)N1 | 1 |
| O/N=C(/CCCc1ccccc1)[C@H]1COCC[C@@H](S)N1 | 5 |
| O/N=C(/CCCc1ccccc1)[C@H]1COCC[C@H](S)N1 | 6 |

C10H16O2

| isomer | relative enthalpy (kJ/mol) |
| --- | --- |
| CO[C@H]1CCC=C[C@H]1CC(C)=O | 0 |
| CO[C@H]1CCC=C[C@@H]1CC(C)=O | 0 |